Isomers, computed (gas phase, 298.15 K)

**C10H7NO6 (±0.7 kcal/mol)**

isomer,ΔH relative to the lowest isomer listed (kcal/mol)
O=C(O)CC(=O)C(=O)c1ccc([N+](=O)[O-])cc1,0.0
O=C(O)C(=O)CC(=O)c1ccc([N+](=O)[O-])cc1,1.1
CC(=O)OC(=O)C(=O)c1ccc([N+](=O)[O-])cc1,1.4

**C16H23NO3S (±0.9 kcal/mol)**

isomer,ΔH relative to the lowest isomer listed (kcal/mol)
COC(=O)[C@H]1CCCC[C@H]1C#C[C@@H]1SCC[C@H]2OCN[C@@H]21,46.2
COC(=O)[C@H]1CCCS[C@@H]1C(=O)n1ccc(C(C)(C)C)c1,0.0
O=C[C@]1(COc2cc[nH]c2)CC[C@H]2SCCC[C@@H]2C[C@@H]1O,34.2

**C6H11BrF2O (±0.5 kcal/mol)**

isomer,ΔH relative to the lowest isomer listed (kcal/mol)
OCCCC[C@H](Br)C(F)F,0.0
COCCC[C@H](Br)C(F)F,8.6

**C3H5FS (±0.15 kcal/mol)**

isomer,ΔH relative to the lowest isomer listed (kcal/mol)
F/C=C\CS,0.0
F/C=C/CS,0.4